Electron affinities of radicals, calculated (gas phase, 298.15 K, ±2 kJ/mol):

{"radical": "CC[C](N)C(=O)NCC(=O)OC", "anion": "CC[C-](N)C(=O)NCC(=O)OC", "electron_affinity_kj_per_mol": 103.2}
{"radical": "CCC([NH])C(=O)NCC(=O)OC", "anion": "CCC([NH-])C(=O)NCC(=O)OC", "electron_affinity_kj_per_mol": 153.8}
{"radical": "CCC(N)C(=O)[N]CC(=O)OC", "anion": "CCC(N)C(=O)[N-]CC(=O)OC", "electron_affinity_kj_per_mol": 297.1}
{"radical": "CCC(N)C(=O)N[CH]C(=O)OC", "anion": "CCC(N)C(=O)N[CH-]C(=O)OC", "electron_affinity_kj_per_mol": 159.2}
{"radical": "[CH2]C(=O)Oc1ccc2ccc(N(C)C)cc2n1", "anion": "[CH2-]C(=O)Oc1ccc2ccc(N(C)C)cc2n1", "electron_affinity_kj_per_mol": 225.7}
{"radical": "CC(=O)[N]c1cscc1S", "anion": "CC(=O)[N-]c1cscc1S", "electron_affinity_kj_per_mol": 282.3}
{"radical": "CC(=O)Nc1cscc1[S]", "anion": "CC(=O)Nc1cscc1[S-]", "electron_affinity_kj_per_mol": 260.9}
{"radical": "[O]CC=CC(=O)[SiH3]", "anion": "O=C([SiH3])C=CC[O-]", "electron_affinity_kj_per_mol": 250.2}
{"radical": "[O]Cc1ccc(C2CC2)o1", "anion": "[O-]Cc1ccc(C2CC2)o1", "electron_affinity_kj_per_mol": 205.8}
{"radical": "[C]#Cc1cc(C(C)(C)C)n[nH]1", "anion": "[C-]#Cc1cc(C(C)(C)C)n[nH]1", "electron_affinity_kj_per_mol": 320.3}
{"radical": "C#CC1=CC(C(C)(C)C)=N[N]1", "anion": "C#Cc1cc(C(C)(C)C)n[n-]1", "electron_affinity_kj_per_mol": 294.7}